A relaxed molecule: calculated positions (Å); atoms in the order of the SMILES, hydrogens last

Positions:
C1 2.959 -2.223 3.353
O2 3.344 -1.076 2.622
C3 2.594 -0.762 1.531
C4 2.999 0.372 0.824
C5 2.301 0.772 -0.301
C6 1.183 0.064 -0.754
C7 0.401 0.550 -1.945
C8 -0.494 1.745 -1.600
C9 -1.512 1.397 -0.533
Cl10 -2.476 2.972 -0.181
N11 -2.348 0.309 -0.836
C12 -3.131 0.427 -2.053
C13 -3.159 -0.127 0.287
C14 0.793 -1.061 -0.038
C15 1.486 -1.483 1.099
H16 1.954 -2.109 3.766
H17 3.676 -2.314 4.163
H18 2.997 -3.119 2.733
H19 3.864 0.918 1.172
H20 2.630 1.652 -0.840
H21 -0.210 -0.262 -2.336
H22 1.088 0.854 -2.736
H23 -1.000 2.119 -2.490
H24 0.112 2.565 -1.217
H25 -1.027 1.210 0.420
H26 -3.639 -0.519 -2.231
H27 -3.881 1.223 -1.982
H28 -2.486 0.630 -2.904
H29 -2.522 -0.276 1.158
H30 -3.934 0.604 0.542
H31 -3.634 -1.073 0.039
H32 -0.078 -1.616 -0.362
H33 1.151 -2.363 1.626

SMILES: COc1ccc(CC[C@@H](Cl)N(C)C)cc1